# Calculated conformers (gas phase, atoms numbered as in the SMILES, hydrogens last, ±0.4 kJ/mol)

## CN[C@@](F)(C(=O)O)[C@@](C)(CCl)c1ncon1

conformer,shape,relative energy (kJ/mol)
1,C1-N2-C3-F4 -71°; N2-C3-C5-O6 49°; C3-C5-O7-H21 -180°; N2-C3-C8-C9 53°; C3-C8-C10-Cl11 -171°; hydrogen bond N2-H···N13 2.17 Å,0.0
2,C1-N2-C3-F4 -59°; N2-C3-C5-O6 44°; C3-C5-O7-H21 1°; N2-C3-C8-C9 -51°; C3-C8-C10-Cl11 -179°,0.0
3,C1-N2-C3-F4 -56°; N2-C3-C5-O6 26°; C3-C5-O7-H21 -178°; N2-C3-C8-C9 53°; C3-C8-C10-Cl11 179°,0.1
4,C1-N2-C3-F4 -44°; N2-C3-C5-O6 -155°; C3-C5-O7-H21 2°; N2-C3-C8-C9 -171°; C3-C8-C10-Cl11 -68°; hydrogen bond N2-H···N16 2.17 Å; hydrogen bond O7-H···N2 2.05 Å,2.8
5,C1-N2-C3-F4 -59°; N2-C3-C5-O6 48°; C3-C5-O7-H21 -177°; N2-C3-C8-C9 -55°; C3-C8-C10-Cl11 -75°,3.4

## CN[C@@](F)(C(=O)O)[C@](C)(CCl)c1ncon1

conformer,shape,relative energy (kJ/mol)
1,C1-N2-C3-F4 -59°; N2-C3-C5-O6 -124°; C3-C5-O7-H21 8°; N2-C3-C8-C9 -157°; C3-C8-C10-Cl11 -60°; hydrogen bond O7-H···N13 1.82 Å,0.0
2,C1-N2-C3-F4 -64°; N2-C3-C5-O6 58°; C3-C5-O7-H21 -3°; N2-C3-C8-C9 54°; C3-C8-C10-Cl11 178°,2.2
3,C1-N2-C3-F4 -70°; N2-C3-C5-O6 57°; C3-C5-O7-H21 179°; N2-C3-C8-C9 175°; C3-C8-C10-Cl11 179°; hydrogen bond N2-H···N16 2.17 Å,3.5
4,C1-N2-C3-F4 -62°; N2-C3-C5-O6 52°; C3-C5-O7-H21 -177°; N2-C3-C8-C9 59°; C3-C8-C10-Cl11 180°,4.2
5,C1-N2-C3-F4 -56°; N2-C3-C5-O6 46°; C3-C5-O7-H21 -178°; N2-C3-C8-C9 63°; C3-C8-C10-Cl11 -176°,14.1

## CC(=O)N/C=N/CC(F)F

conformer,shape,relative energy (kJ/mol)
1,C1-C2-N4-C5 -179°; C2-N4-C5-N6 180°; C5-N6-C7-C8 -118°; N6-C7-C8-F9 -174°,0.0
2,C1-C2-N4-C5 -179°; C2-N4-C5-N6 -179°; C5-N6-C7-C8 119°; N6-C7-C8-F9 -68°,0.4
3,C1-C2-N4-C5 1°; C2-N4-C5-N6 -179°; C5-N6-C7-C8 -112°; N6-C7-C8-F9 -174°,6.2
4,C1-C2-N4-C5 180°; C2-N4-C5-N6 -180°; C5-N6-C7-C8 -176°; N6-C7-C8-F9 175°,8.2